Bond lengths and angles, calculated (isolated molecules, atoms numbered as in the SMILES, hydrogens last)

**C[Si](C)(C)[C@@H](CC(=O)Nc1c[nH]cn1)O[C@H]1CS[C@H]1N**

| bond | length (Å) |
| --- | --- |
| C1-Si2 | 1.866 |
| Si2-C3 | 1.869 |
| Si2-C4 | 1.863 |
| Si2-C5 | 1.906 |
| C5-C6 | 1.536 |
| C6-C7 | 1.514 |
| C7=O8 | 1.223 |
| C7-N9 | 1.357 |
| N9-C10 | 1.388 |
| C10:C11 | 1.369 |
| C11:N12 | 1.381 |
| N12:C13 | 1.351 |
| C13:N14 | 1.315 |
| C5-O15 | 1.440 |
| O15-C16 | 1.399 |
| C16-C17 | 1.538 |
| C17-S18 | 1.836 |
| S18-C19 | 1.831 |
| C19-N20 | 1.453 |
| N14:C10 | 1.373 |
| C19-C16 | 1.536 |

| angle | value (degrees) |
| --- | --- |
| C1-Si2-C3 | 111.2 |
| C1-Si2-C4 | 111.2 |
| C1-Si2-C5 | 109.0 |
| C3-Si2-C4 | 110.0 |
| C3-Si2-C5 | 105.6 |
| C4-Si2-C5 | 109.7 |
| Si2-C5-C6 | 116.3 |
| Si2-C5-O15 | 105.2 |
| C6-C5-O15 | 110.2 |
| C5-C6-C7 | 112.1 |
| C6-C7-O8 | 122.6 |
| C6-C7-N9 | 114.2 |
| O8-C7-N9 | 123.2 |
| C7-N9-C10 | 123.8 |

**NC(=O)C1=C[C@@H]1[C@@H]1CO1**

| bond | length (Å) |
| --- | --- |
| N1-C2 | 1.354 |
| C2=O3 | 1.215 |
| C2-C4 | 1.478 |
| C4=C5 | 1.294 |
| C5-C6 | 1.510 |
| C6-C7 | 1.492 |
| C7-C8 | 1.459 |
| C8-O9 | 1.435 |
| C6-C4 | 1.502 |
| O9-C7 | 1.449 |

| angle | value (degrees) |
| --- | --- |
| N1-C2-O3 | 125.0 |
| N1-C2-C4 | 112.3 |
| O3-C2-C4 | 122.7 |
| C2-C4-C5 | 150.9 |
| C2-C4-C6 | 144.0 |
| C5-C4-C6 | 64.9 |
| C4-C5-C6 | 64.2 |
| C5-C6-C7 | 122.2 |
| C5-C6-C4 | 50.9 |
| C7-C6-C4 | 119.7 |
| C6-C7-C8 | 122.1 |
| C6-C7-O9 | 115.3 |
| C8-C7-O9 | 59.1 |
| C7-C8-O9 | 60.1 |

**NC(=O)C1=C[C@@H]1[C@H]1CO1**

| bond | length (Å) |
| --- | --- |
| N1-C2 | 1.356 |
| C2=O3 | 1.214 |
| C2-C4 | 1.476 |
| C4=C5 | 1.294 |
| C5-C6 | 1.511 |
| C6-C7 | 1.490 |
| C7-C8 | 1.459 |
| C8-O9 | 1.432 |
| C6-C4 | 1.502 |
| O9-C7 | 1.447 |

| angle | value (degrees) |
| --- | --- |
| N1-C2-O3 | 124.9 |
| N1-C2-C4 | 112.0 |
| O3-C2-C4 | 123.1 |
| C2-C4-C5 | 152.4 |
| C2-C4-C6 | 142.3 |
| C5-C4-C6 | 64.9 |
| C4-C5-C6 | 64.2 |
| C5-C6-C7 | 121.2 |
| C5-C6-C4 | 50.9 |
| C7-C6-C4 | 117.6 |
| C6-C7-C8 | 121.7 |
| C6-C7-O9 | 114.0 |
| C8-C7-O9 | 59.1 |
| C7-C8-O9 | 60.0 |